Geometry and vibrations, computed (gas phase, Å, at the energy minimum)

N#C[C@H](Cl)CC(=O)O, C4H4ClNO2:

12
N#C[C@H](Cl)CC(=O)O C4H4ClNO2
O 0.261 -1.461 1.491
O -1.792 -1.639 0.604
C -0.597 -1.049 0.759
N 1.171 2.968 -1.305
C 1.096 1.889 -0.897
C -0.493 0.210 -0.062
H -1.801 -2.411 1.185
Cl 1.640 -0.632 -1.517
H -0.934 1.019 0.525
H -1.065 0.118 -0.982
H 1.553 0.448 0.553
C 0.961 0.540 -0.354

Vibrational wavenumbers, cm⁻¹: 47, 76, 128, 158, 267, 318, 418, 494, 516, 555, 636, 667, 737, 901, 956, 1009, 1094, 1168, 1214, 1275, 1297, 1346, 1439, 1464, 1824, 2299, 3062, 3119, 3140, 3767
Zero-point energy: 50.6 kcal/mol
Entropy at 298.15 K (vibrations below 60 cm^-1 counted as 60): 381.1 J/(mol K)
Rotational constants (GHz): 2.797, 1.064, 0.884

N#C[C@H](Cl)C[C@H]1CO1, C5H6ClNO:

14
N#C[C@H](Cl)C[C@H]1CO1 C5H6ClNO
C 0.338 0.350 0.811
H -0.425 1.168 -1.004
H 0.987 -0.405 1.241
C 0.107 1.577 1.568
N 0.870 -3.063 -0.499
H 1.142 0.363 -1.179
Cl -0.895 -0.925 -2.858
H -0.162 2.480 1.036
C 0.225 -2.149 -0.788
C 0.173 0.318 -0.681
O -0.881 0.543 1.536
H 0.594 1.710 2.525
H -1.517 -1.015 -0.601
C -0.555 -0.953 -1.106

Vibrational wavenumbers, cm⁻¹: 64, 84, 127, 182, 233, 288, 381, 465, 493, 565, 769, 804, 854, 907, 955, 986, 1083, 1111, 1133, 1168, 1178, 1228, 1259, 1292, 1334, 1365, 1459, 1480, 1536, 2295, 3067, 3111, 3117, 3127, 3145, 3215
Zero-point energy: 65.6 kcal/mol
Entropy at 298.15 K (vibrations below 60 cm^-1 counted as 60): 380.8 J/(mol K)
Rotational constants (GHz): 2.707, 1.042, 0.820

N#C[C@H](Cl)CCF, C4H5ClFN:

12
N#C[C@H](Cl)CCF C4H5ClFN
C 0.445 0.692 -1.369
N -0.257 -1.445 2.956
F 0.169 1.994 -0.973
C 0.587 -0.173 -0.142
H 1.371 0.705 -1.940
Cl -2.042 -0.930 -0.166
H -0.985 0.847 0.928
H 0.825 -1.195 -0.435
C -0.467 -0.888 1.965
H -0.374 0.360 -2.005
H 1.405 0.203 0.473
C -0.678 -0.172 0.709

Vibrational wavenumbers, cm⁻¹: 62, 118, 151, 211, 256, 362, 489, 491, 548, 687, 870, 911, 997, 1075, 1097, 1123, 1217, 1272, 1296, 1332, 1403, 1429, 1470, 1523, 2297, 3061, 3079, 3112, 3125, 3138
Zero-point energy: 54.6 kcal/mol
Entropy at 298.15 K (vibrations below 60 cm^-1 counted as 60): 363.9 J/(mol K)
Rotational constants (GHz): 2.986, 1.424, 1.083

N#C[C@H](Cl)CCc1ccccc1, C10H10ClN:

22
N#C[C@H](Cl)CCc1ccccc1 C10H10ClN
H -0.648 -1.649 -0.579
C 0.344 0.702 0.224
C -0.781 -2.462 1.330
H -2.757 2.089 0.234
C 0.818 1.271 -0.959
H 0.401 2.563 -2.619
N -1.341 -2.560 2.337
H 1.802 -1.528 -0.648
C 1.317 -1.628 0.324
C -1.756 1.862 -0.105
H 1.919 -2.303 0.931
C 0.017 2.126 -1.707
H -1.331 0.573 1.559
H 0.789 -0.388 2.007
H 2.206 0.144 1.119
C -1.274 2.422 -1.282
H 1.824 1.049 -1.292
H -1.897 3.087 -1.863
C 1.200 -0.261 1.005
C -0.951 1.007 0.643
Cl 0.144 -3.846 -0.739
C -0.045 -2.269 0.081

Vibrational wavenumbers, cm⁻¹: 33, 45, 56, 124, 169, 208, 247, 249, 359, 405, 412, 489, 501, 542, 587, 628, 713, 733, 765, 786, 864, 874, 918, 939, 975, 992, 1009, 1019, 1046, 1050, 1100, 1108, 1173, 1185, 1201, 1216, 1235, 1272, 1328, 1354, 1357, 1377, 1385, 1488, 1490, 1499, 1534, 1632, 1654, 2294, 3051, 3060, 3097, 3105, 3120, 3166, 3173, 3188, 3198, 3209
Zero-point energy: 110.1 kcal/mol
Entropy at 298.15 K (vibrations below 60 cm^-1 counted as 60): 442.3 J/(mol K)
Rotational constants (GHz): 1.388, 0.468, 0.429

N#C[C@H](Cl)CF, C3H3ClFN:

9
N#C[C@H](Cl)CF C3H3ClFN
H 0.475 0.687 -1.381
F 0.643 1.739 0.327
N 1.846 -1.658 0.853
Cl -1.428 -1.405 -0.709
H -1.034 1.381 -0.726
C -0.369 -0.382 0.292
H -0.903 -0.158 1.211
C -0.092 0.899 -0.478
C 0.862 -1.102 0.611

Vibrational wavenumbers, cm⁻¹: 109, 162, 211, 244, 380, 488, 553, 796, 881, 1071, 1096, 1118, 1229, 1266, 1364, 1418, 1519, 2301, 3084, 3120, 3152
Zero-point energy: 36.5 kcal/mol
Entropy at 298.15 K (vibrations below 60 cm^-1 counted as 60): 335.6 J/(mol K)
Rotational constants (GHz): 3.399, 2.345, 1.454

N#C[C@H](Cl)C[SiH3], C3H6ClNSi:

12
N#C[C@H](Cl)C[SiH3] C3H6ClNSi
H -0.593 -0.834 -2.034
C -0.523 0.494 0.398
H -1.426 -0.005 0.753
H -1.694 1.313 -1.925
Si -0.525 0.531 -1.488
H -0.559 1.522 0.762
Cl 0.669 -0.063 2.804
C 0.788 -1.591 0.646
C 0.694 -0.177 1.013
N 0.845 -2.699 0.322
H 1.611 0.320 0.704
H 0.712 1.188 -1.954

Vibrational wavenumbers, cm⁻¹: 62, 120, 133, 193, 233, 280, 485, 511, 539, 612, 722, 785, 837, 936, 942, 961, 968, 1083, 1166, 1218, 1275, 1359, 1460, 2256, 2272, 2283, 2294, 3055, 3098, 3115
Zero-point energy: 50.4 kcal/mol
Entropy at 298.15 K (vibrations below 60 cm^-1 counted as 60): 370.5 J/(mol K)
Rotational constants (GHz): 3.251, 1.405, 1.025